## Tautomers, calculated (isolated molecules, 298.15 K, ±2 kJ/mol)

tautomer A	tautomer B	ΔH (A to B) (kJ/mol)	ΔG (A to B) (kJ/mol)
COCOC(=O)NCC(C)C	COCOC(O)=NCC(C)C	81.4	82.9